Computed bonds broken and formed (isolated molecules, 298.15 K, bond dissociation enthalpies in kJ/mol, ±2 kJ/mol)

CSc1ccc([N+](=O)[O-])cn1 + Br → CSc1ncc([N+](=O)[O-])cc1Br + [H][H]: ΔH 66 kJ/mol
  broken: C-H in CSc1ccc([N+](=O)[O-])cn1 478, Br-H in Br 365
  formed: C-Br in CSc1ncc([N+](=O)[O-])cc1Br 342, H-H in [H][H] 435

N#Cc1cnsn1 + ClCl → Cl + N#Cc1nsnc1Cl: ΔH -108 kJ/mol
  broken: H-C in N#Cc1cnsn1 481, Cl-Cl in ClCl 242
  formed: H-Cl in Cl 431, C-Cl in N#Cc1nsnc1Cl 400